## Computed reaction thermochemistry (isolated molecules, 298.15 K, ±3 kJ/mol)

reaction,type,ΔH (kJ/mol),ΔG (kJ/mol)
O=C(NC[N+](=O)[O-])C(Cl)CCc1ccccc1 + ClCl -> O=C(NC(Cl)[N+](=O)[O-])C(Cl)CCc1ccccc1 + Cl,chlorination of a saturated carbon,-97,-95
O=C(NC[N+](=O)[O-])C(Cl)CCc1ccccc1 + C -> CCCc1ccccc1 + O=C(CCl)NC[N+](=O)[O-],exchange of groups with methane,31,13
COc1ccc(C2CNC2=O)cc1 + O[N+](=O)[O-] -> COc1ccc(C2CNC2=O)cc1[N+](=O)[O-] + O,nitration of the aromatic ring with nitric acid,-106,-99
COc1ccc(C2CNC2=O)cc1 + ClCl -> COc1ccc(C2CNC2=O)c(Cl)c1 + Cl,chlorination of the aromatic ring,-129,-126
COc1ccnc(N)c1 + O[N+](=O)[O-] -> COc1cc(N)ncc1[N+](=O)[O-] + O,nitration of the aromatic ring with nitric acid,-104,-99
COc1ccnc(N)c1 + ClCl -> COc1cc(N)nc(Cl)c1 + Cl,chlorination of the aromatic ring,-130,-129
COc1ccc(CSSC)cc1 + ClCl -> COc1ccc(CSSC)c(Cl)c1 + Cl,chlorination of the aromatic ring,-125,-121
COc1ccc(CSSC)cc1 + ClCl -> COc1ccc(CSSC)cc1Cl + Cl,chlorination of the aromatic ring,-116,-113